Computed electron affinities of radicals (isolated molecules, 298.15 K, ±0.02 eV)

| radical | anion | electron affinity (eV) |
| --- | --- | --- |
| [NH]C(C(=O)OCS)c1ccccc1 | [NH-]C(C(=O)OCS)c1ccccc1 | 1.657 |
| N[C](C(=O)OCS)c1ccccc1 | N[C-](C(=O)OCS)c1ccccc1 | 1.680 |
| NC(C(=O)OC[S])c1ccccc1 | NC(C(=O)OC[S-])c1ccccc1 | 2.586 |